Vibrations (computed, gas phase, harmonic)

C1CC[C@H]2S[C@H]3CCC[C@H]3CC[C@H]2C1, C13H22S

Frequencies (harmonic, cm-1): 43, 87, 129, 142, 172, 212, 239, 268, 282, 321, 343, 374, 396, 430, 481, 488, 552, 580, 615, 639, 709, 739, 779, 796, 840, 854, 858, 868, 886, 918, 924, 932, 960, 981, 996, 1010, 1032, 1052, 1056, 1073, 1085, 1105, 1106, 1130, 1138, 1153, 1163, 1192, 1214, 1223, 1237, 1260, 1265, 1273, 1283, 1300, 1308, 1313, 1326, 1330, 1336, 1341, 1352, 1363, 1371, 1373, 1382, 1390, 1397, 1400, 1409, 1484, 1486, 1490, 1491, 1492, 1494, 1496, 1506, 1515, 2972, 3005, 3011, 3015, 3015, 3029, 3029, 3031, 3032, 3034, 3050, 3055, 3058, 3062, 3071, 3077, 3080, 3085, 3089, 3092, 3106, 3113
Zero-point energy: 868.1 kJ/mol
Entropy at 298.15 K (vibrations below 60 cm^-1 counted as 60): 458.8 J/(mol K)
Rotational constants (GHz): 1.191, 0.449, 0.384

C1CC[C@H]2[C@@H]3CCCC[C@H]3S[C@H]2CC1, C13H22S

Frequencies (harmonic, cm-1): 44, 93, 126, 173, 183, 236, 261, 286, 307, 320, 327, 343, 400, 430, 443, 456, 488, 502, 547, 581, 740, 766, 776, 820, 838, 845, 858, 872, 895, 913, 924, 959, 974, 987, 994, 1040, 1052, 1069, 1079, 1088, 1111, 1117, 1128, 1139, 1140, 1159, 1191, 1207, 1231, 1233, 1237, 1240, 1262, 1294, 1298, 1306, 1315, 1321, 1350, 1357, 1362, 1368, 1374, 1381, 1384, 1387, 1391, 1391, 1398, 1403, 1407, 1484, 1488, 1489, 1491, 1491, 1495, 1500, 1506, 1506, 2980, 3000, 3010, 3013, 3014, 3015, 3018, 3020, 3021, 3025, 3028, 3034, 3053, 3062, 3063, 3069, 3071, 3075, 3076, 3078, 3080, 3087
Zero-point energy: 868.8 kJ/mol
Entropy at 298.15 K (vibrations below 60 cm^-1 counted as 60): 458.1 J/(mol K)
Rotational constants (GHz): 1.147, 0.418, 0.332

C1CC[C@H]2[C@@H]3CCCC[C@@H]3S[C@H]2CC1, C13H22S

Frequencies (harmonic, cm-1): 68, 93, 123, 148, 207, 221, 246, 267, 296, 335, 348, 368, 392, 413, 461, 490, 510, 554, 586, 669, 695, 704, 794, 796, 825, 851, 859, 873, 894, 906, 930, 939, 974, 993, 1001, 1031, 1055, 1064, 1067, 1079, 1091, 1107, 1116, 1134, 1144, 1164, 1171, 1204, 1219, 1234, 1241, 1250, 1263, 1286, 1304, 1306, 1316, 1320, 1346, 1352, 1359, 1368, 1373, 1377, 1385, 1391, 1395, 1396, 1401, 1404, 1410, 1483, 1487, 1489, 1489, 1492, 1493, 1502, 1504, 1512, 3004, 3010, 3012, 3013, 3014, 3016, 3020, 3021, 3031, 3037, 3038, 3045, 3050, 3061, 3062, 3067, 3071, 3072, 3074, 3079, 3083, 3088
Zero-point energy: 869.5 kJ/mol
Entropy at 298.15 K (vibrations below 60 cm^-1 counted as 60): 455.9 J/(mol K)
Rotational constants (GHz): 1.314, 0.400, 0.366

C1CC[C@H]2S[C@H]3CCNC[C@H]3CC[C@@H]2C1, C13H23NS

Frequencies (harmonic, cm-1): 67, 85, 121, 152, 161, 214, 247, 254, 296, 321, 322, 333, 367, 381, 412, 444, 444, 487, 512, 561, 583, 606, 722, 762, 784, 809, 821, 840, 848, 874, 882, 893, 902, 951, 962, 976, 985, 997, 1010, 1060, 1068, 1072, 1086, 1097, 1111, 1119, 1134, 1142, 1154, 1160, 1192, 1223, 1231, 1244, 1255, 1260, 1273, 1288, 1307, 1314, 1319, 1333, 1340, 1351, 1360, 1370, 1373, 1375, 1384, 1384, 1388, 1394, 1397, 1406, 1412, 1478, 1486, 1488, 1491, 1491, 1493, 1495, 1498, 1504, 1507, 2969, 2998, 3007, 3014, 3015, 3018, 3020, 3022, 3030, 3031, 3036, 3037, 3040, 3057, 3066, 3074, 3079, 3079, 3087, 3089, 3093, 3104, 3496
Zero-point energy: 916.1 kJ/mol
Entropy at 298.15 K (vibrations below 60 cm^-1 counted as 60): 472.6 J/(mol K)
Rotational constants (GHz): 1.203, 0.348, 0.296